**Computed reaction energies (isolated molecules, 298.15 K, machine-learned potential, ±0.6 kcal/mol)**

reaction	type	ΔH (kcal/mol)
OCCC(O)CCO + methane, C ⇌ CC(O)CCO + ethanol, CCO	exchange of groups with methane	4.6
OCCC(O)CCO ⇌ O=C(CCO)CCO + hydrogen, [H][H]	loss of hydrogen from the alcohol	15.4
OCCC(O)CCO + methane, C ⇌ 1-propanol, CCCO + OCCCO	exchange of groups with methane	9.2
OCCC(O)CCO ⇌ C=CC(O)CCO + water, O	loss of water	11.0
OCCC(O)CCO + chlorine, ClCl ⇌ OCCC(O)C(Cl)CO + hydrogen chloride, Cl	chlorination of a saturated carbon	-28.8
OCCC(O)CCO ⇌ O=CCC(O)CCO + hydrogen, [H][H]	loss of hydrogen from the alcohol	17.6
OCCC(O)CCO + chlorine, ClCl ⇌ OCCC(O)CC(O)Cl + hydrogen chloride, Cl	chlorination of a saturated carbon	-35.7
OCCC(O)CCO ⇌ OCC=CCCO + water, O	loss of water	13.6
CC(=O)Nc1nccs1 + chlorine, ClCl ⇌ CC(=O)Nc1nc(Cl)cs1 + hydrogen chloride, Cl	chlorination of the aromatic ring	-27.9
CC(=O)Nc1nccs1 + chlorine, ClCl ⇌ O=C(CCl)Nc1nccs1 + hydrogen chloride, Cl	chlorination of a saturated carbon	-25.9
CC(=O)Nc1nccs1 + methane, C ⇌ ethane, CC + O=CNc1nccs1	exchange of groups with methane	9.5
CC(=O)Nc1nccs1 + chlorine, ClCl ⇌ CC(=O)Nc1ncc(Cl)s1 + hydrogen chloride, Cl	chlorination of the aromatic ring	-24.6
CC(=O)Nc1nccs1 + nitric acid, O[N+](=O)[O-] ⇌ CC(=O)Nc1nc([N+](=O)[O-])cs1 + water, O	nitration of the aromatic ring with nitric acid	-27.2
CC(=O)Nc1nccs1 + water, O ⇌ acetic acid, CC(=O)O + Nc1nccs1	hydrolysis of the C(=O)-N bond	2.8
CC(=O)Nc1nccs1 + nitric acid, O[N+](=O)[O-] ⇌ CC(=O)Nc1ncc([N+](=O)[O-])s1 + water, O	nitration of the aromatic ring with nitric acid	-25.6
OOCC=C[SiH3] + methane, C ⇌ C=C[SiH3] + CCOO	exchange of groups with methane	4.1
OOCC=C[SiH3] + methane, C ⇌ CC=C[SiH3] + methyl hydroperoxide, COO	exchange of groups with methane	3.6
OOCC=C[SiH3] + chlorine, ClCl ⇌ OOC(Cl)C=C[SiH3] + hydrogen chloride, Cl	chlorination of a saturated carbon	-32.8
OOCC=C[SiH3] + hydrogen chloride, Cl ⇌ OOCC(Cl)C[SiH3]	addition of hydrogen chloride to the C=C bond	-16.2
OOCC=C[SiH3] + hydrogen bromide, Br ⇌ OOCCC([SiH3])Br	addition of hydrogen bromide to the C=C bond	-17.2
OOCC=C[SiH3] ⇌ O=CC=C[SiH3] + water, O	loss of water from the hydroperoxide	-61.1
OOCC=C[SiH3] + water, O ⇌ OOCC(O)C[SiH3]	addition of water to the C=C bond	-12.3
OOCC=C[SiH3] + hydrogen bromide, Br ⇌ OOCC(Br)C[SiH3]	addition of hydrogen bromide to the C=C bond	-18.2
CC(=O)OC(C)CBr + methane, C ⇌ bromoethane, CCBr + ethyl acetate, CCOC(C)=O	exchange of groups with methane	5.1
CC(=O)OC(C)CBr + chlorine, ClCl ⇌ CC(=O)OC(C)C(Cl)Br + hydrogen chloride, Cl	chlorination of a saturated carbon	-25.9
CC(=O)OC(C)CBr + hydrogen chloride, Cl ⇌ CC(=O)OC(C)CCl + hydrogen bromide, Br	exchange of bromine for chlorine	2.3
CC(=O)OC(C)CBr ⇌ C=C(C)OC(C)=O + hydrogen bromide, Br	loss of hydrogen bromide	17.0
CC(=O)OC(C)CBr + chlorine, ClCl ⇌ CC(CBr)OC(=O)CCl + hydrogen chloride, Cl	chlorination of a saturated carbon	-22.9
CC(=O)OC(C)CBr + ammonia, N ⇌ CC(=O)OC(C)CN + hydrogen bromide, Br	exchange of bromine for amino	4.1
CC(=O)OC(C)CBr + methane, C ⇌ ethane, CC + CC(=O)OCCBr	exchange of groups with methane	6.7
CC(=O)OC(C)CBr + water, O ⇌ acetic acid, CC(=O)O + CC(O)CBr	hydrolysis of the C(=O)-O bond	1.9